# Computed reaction enthalpies from bond strengths (gas phase, 298.15 K, bond dissociation enthalpies in kcal/mol, ±0.5 kcal/mol)

N#CN1CC(C=O)CC1=O + OO -> O=CC1CC(=O)N(O)C1 + N#CO
Broken: N-C in N#CN1CC(C=O)CC1=O 115.8, O-O in OO 50.1
Formed: N-O in O=CC1CC(=O)N(O)C1 69.8, C-O in N#CO 117.6
ΔH = 165.9 - 187.4 = -21.5 kcal/mol